**Bond strengths (computed, gas phase, 298.15 K, some bonds left out, ±0.03 eV)**

CC(=O)c1cc(Sc2nc(N)cc(C)c2F)cc(C)c1SC#N

| bond | radicals formed | bond dissociation enthalpy (eV) |
| --- | --- | --- |
| C-C | methyl radical ([CH3]) + Cc1cc(N)nc(Sc2cc(C)c(SC#N)c([C]=O)c2)c1F | 3.606 |
| C-C | acetyl radical (C[C]=O) + Cc1cc(Sc2nc(N)cc(C)c2F)c[c]c1SC#N | 4.076 |
| C-S | CC(=O)c1c[c]cc(C)c1SC#N + Cc1cc(N)nc([S])c1F | 3.645 |
| C-S | CC(=O)c1cc([S])cc(C)c1SC#N + Cc1cc(N)n[c]c1F | 3.430 |
| C-N | CC(=O)c1cc(Sc2n[c]cc(C)c2F)cc(C)c1SC#N + amino radical ([NH2]) | 4.588 |
| C-C | CC(=O)c1cc(Sc2nc(N)c[c]c2F)cc(C)c1SC#N + methyl radical ([CH3]) | 4.639 |
| C-F | CC(=O)c1cc(Sc2[c]c(C)cc(N)n2)cc(C)c1SC#N + fluorine atom ([F]) | 5.437 |
| C-C | CC(=O)c1cc(Sc2nc(N)cc(C)c2F)c[c]c1SC#N + methyl radical ([CH3]) | 4.548 |
| C-S | CC(=O)c1[c]c(C)cc(Sc2nc(N)cc(C)c2F)c1 + N#C[S] | 3.386 |
| C-S | CC(=O)c1cc(Sc2nc(N)cc(C)c2F)cc(C)c1[S] + [C]#N | 3.978 |
| C-H | [CH2]C(=O)c1cc(Sc2nc(N)cc(C)c2F)cc(C)c1SC#N + hydrogen atom ([H]) | 4.130 |
| C-H | CC(=O)c1[c]c(Sc2nc(N)cc(C)c2F)cc(C)c1SC#N + hydrogen atom ([H]) | 4.804 |
| N-H | CC(=O)c1cc(Sc2nc([NH])cc(C)c2F)cc(C)c1SC#N + hydrogen atom ([H]) | 4.063 |
| C-H | CC(=O)c1cc(Sc2nc(N)[c]c(C)c2F)cc(C)c1SC#N + hydrogen atom ([H]) | 4.939 |
| C-H | [CH2]c1cc(N)nc(Sc2cc(C)c(SC#N)c(C(C)=O)c2)c1F + hydrogen atom ([H]) | 3.982 |
| C-H | CC(=O)c1cc(Sc2nc(N)cc(C)c2F)[c]c(C)c1SC#N + hydrogen atom ([H]) | 4.935 |
| C-H | [CH2]c1cc(Sc2nc(N)cc(C)c2F)cc(C(C)=O)c1SC#N + hydrogen atom ([H]) | 3.925 |

CC(=O)c1ccc(B(O)O)c(C(=O)O)c1

| bond | radicals formed | bond dissociation enthalpy (eV) |
| --- | --- | --- |
| C-C | methyl radical ([CH3]) + O=[C]c1ccc(B(O)O)c(C(=O)O)c1 | 3.700 |
| C-C | acetyl radical (C[C]=O) + O=C(O)c1c[c]ccc1B(O)O | 4.234 |
| C-B | CC(=O)c1cc[c]c(C(=O)O)c1 + O[B]O | 5.048 |
| B-O | CC(=O)c1ccc([B]O)c(C(=O)O)c1 + hydroxyl radical ([OH]) | 6.404 |
| C-C | CC(=O)c1c[c]c(B(O)O)cc1 + O=[C]O | 4.435 |
| C-O | CC(=O)c1ccc(B(O)O)c([C]=O)c1 + hydroxyl radical ([OH]) | 4.617 |
| C-H | [CH2]C(=O)c1ccc(B(O)O)c(C(=O)O)c1 + hydrogen atom ([H]) | 4.190 |
| C-H | CC(=O)c1[c]cc(B(O)O)c(C(=O)O)c1 + hydrogen atom ([H]) | 4.843 |
| C-H | CC(=O)c1c[c]c(B(O)O)c(C(=O)O)c1 + hydrogen atom ([H]) | 4.869 |
| O-H | CC(=O)c1ccc(B([O])O)c(C(=O)O)c1 + hydrogen atom ([H]) | 4.971 |
| O-H | CC(=O)c1ccc(B(O)O)c(C([O])=O)c1 + hydrogen atom ([H]) | 4.817 |
| C-H | CC(=O)c1[c]c(C(=O)O)c(B(O)O)cc1 + hydrogen atom ([H]) | 5.021 |

CC(=O)c1ccc(C#N)c(C(=O)Oc2ccncc2)c1C(C)=O

| bond | radicals formed | bond dissociation enthalpy (eV) |
| --- | --- | --- |
| C-C | methyl radical ([CH3]) + CC(=O)c1c([C]=O)ccc(C#N)c1C(=O)Oc1ccncc1 | 3.745 |
| C-C | acetyl radical (C[C]=O) + CC(=O)c1[c]ccc(C#N)c1C(=O)Oc1ccncc1 | 4.076 |
| C-C | CC(=O)c1cc[c]c(C(=O)Oc2ccncc2)c1C(C)=O + [C]#N | 5.678 |
| C-C | CC(=O)c1[c]c(C#N)ccc1C(C)=O + O=[C]Oc1ccncc1 | 4.444 |
| C-O | CC(=O)c1ccc(C#N)c([C]=O)c1C(C)=O + [O]c1ccncc1 | 3.583 |
| C-O | CC(=O)c1ccc(C#N)c(C([O])=O)c1C(C)=O + [c]1ccncc1 | 4.489 |
| C-C | CC(=O)c1[c]c(C(=O)Oc2ccncc2)c(C#N)cc1 + acetyl radical (C[C]=O) | 4.026 |
| C-H | [CH2]C(=O)c1ccc(C#N)c(C(=O)Oc2ccncc2)c1C(C)=O + hydrogen atom ([H]) | 4.180 |
| C-H | CC(=O)c1[c]cc(C#N)c(C(=O)Oc2ccncc2)c1C(C)=O + hydrogen atom ([H]) | 4.876 |
| C-H | CC(=O)c1c[c]c(C#N)c(C(=O)Oc2ccncc2)c1C(C)=O + hydrogen atom ([H]) | 4.992 |
| C-H | CC(=O)c1ccc(C#N)c(C(=O)Oc2[c]cncc2)c1C(C)=O + hydrogen atom ([H]) | 5.044 |
| C-H | CC(=O)c1ccc(C#N)c(C(=O)Oc2c[c]ncc2)c1C(C)=O + hydrogen atom ([H]) | 4.672 |
| C-H | [CH2]C(=O)c1c(C(C)=O)ccc(C#N)c1C(=O)Oc1ccncc1 + hydrogen atom ([H]) | 4.221 |

CC(=O)c1ccc(C(C)(Br)CO)c(NO)n1

| bond | radicals formed | bond dissociation enthalpy (eV) |
| --- | --- | --- |
| C-C | methyl radical ([CH3]) + CC(Br)(CO)c1ccc([C]=O)nc1NO | 3.834 |
| C-C | acetyl radical (C[C]=O) + CC(Br)(CO)c1cc[c]nc1NO | 4.118 |
| C-C | CC(=O)c1cc[c]c(NO)n1 + C[C](Br)CO | 4.371 |
| C-C | CC(=O)c1ccc([C](Br)CO)c(NO)n1 + methyl radical ([CH3]) | 3.319 |
| C-Br | C[C](CO)c1ccc(C(C)=O)nc1NO + bromine atom ([Br]) | 2.471 |
| C-C | C[C](Br)c1ccc(C(C)=O)nc1NO + [CH2]O | 3.316 |
| C-O | [CH2]C(C)(Br)c1ccc(C(C)=O)nc1NO + hydroxyl radical ([OH]) | 4.030 |
| C-N | CC(=O)c1ccc(C(C)(Br)CO)[c]n1 + [NH]O | 3.586 |
| N-O | CC(=O)c1ccc(C(C)(Br)CO)c([NH])n1 + hydroxyl radical ([OH]) | 2.288 |
| C-H | [CH2]C(=O)c1ccc(C(C)(Br)CO)c(NO)n1 + hydrogen atom ([H]) | 4.162 |
| C-H | CC(=O)c1[c]cc(C(C)(Br)CO)c(NO)n1 + hydrogen atom ([H]) | 5.055 |
| C-H | CC(=O)c1c[c]c(C(C)(Br)CO)c(NO)n1 + hydrogen atom ([H]) | 4.822 |
| O-H | CC(=O)c1ccc(C(C)(Br)C[O])c(NO)n1 + hydrogen atom ([H]) | 4.568 |
| N-H | CC(=O)c1ccc(C(C)(Br)CO)c([N]O)n1 + hydrogen atom ([H]) | 3.369 |
| O-H | CC(=O)c1ccc(C(C)(Br)CO)c(N[O])n1 + hydrogen atom ([H]) | 3.453 |

CC(=O)c1ccc(Oc2c(C)ccc3scnc23)cc1Cl

| bond | radicals formed | bond dissociation enthalpy (eV) |
| --- | --- | --- |
| C-C | methyl radical ([CH3]) + Cc1ccc2scnc2c1Oc1ccc([C]=O)c(Cl)c1 | 3.577 |
| C-C | acetyl radical (C[C]=O) + Cc1ccc2scnc2c1Oc1cc[c]c(Cl)c1 | 4.210 |
| C-O | CC(=O)c1cc[c]cc1Cl + Cc1ccc2scnc2c1[O] | 3.442 |
| C-O | CC(=O)c1ccc([O])cc1Cl + Cc1[c]c2ncsc2cc1 | 3.651 |
| C-C | CC(=O)c1ccc(Oc2[c]ccc3scnc23)cc1Cl + methyl radical ([CH3]) | 4.632 |
| C-Cl | CC(=O)c1[c]cc(Oc2c(C)ccc3scnc23)cc1 + chlorine atom ([Cl]) | 3.973 |
| C-H | [CH2]C(=O)c1ccc(Oc2c(C)ccc3scnc23)cc1Cl + hydrogen atom ([H]) | 4.138 |
| C-H | CC(=O)c1[c]cc(Oc2c(C)ccc3scnc23)cc1Cl + hydrogen atom ([H]) | 4.966 |
| C-H | CC(=O)c1c[c]c(Oc2c(C)ccc3scnc23)cc1Cl + hydrogen atom ([H]) | 4.961 |
| C-H | [CH2]c1ccc2scnc2c1Oc1ccc(C(C)=O)c(Cl)c1 + hydrogen atom ([H]) | 3.915 |
| C-H | CC(=O)c1ccc(Oc2c(C)[c]cc3scnc23)cc1Cl + hydrogen atom ([H]) | 4.910 |
| C-H | CC(=O)c1ccc(Oc2c(C)c[c]c3scnc23)cc1Cl + hydrogen atom ([H]) | 4.941 |
| C-H | CC(=O)c1ccc(Oc2c(C)ccc3s[c]nc23)cc1Cl + hydrogen atom ([H]) | 4.807 |
| C-H | CC(=O)c1ccc(Oc2c(C)ccc3scnc23)[c]c1Cl + hydrogen atom ([H]) | 4.998 |

CC(=O)c1ccc2[nH]nnc2c1CC(c1nccs1)[Si](C)(C)C

| bond | radicals formed | bond dissociation enthalpy (eV) |
| --- | --- | --- |
| C-C | methyl radical ([CH3]) + C[Si](C)(C)C(Cc1c([C]=O)ccc2[nH]nnc12)c1nccs1 | 3.568 |
| C-C | acetyl radical (C[C]=O) + C[Si](C)(C)C(Cc1[c]ccc2[nH]nnc12)c1nccs1 | 4.182 |
| C-C | CC(=O)c1[c]c2nn[nH]c2cc1 + [CH2]C(c1nccs1)[Si](C)(C)C | 4.454 |
| C-C | [CH2]c1c(C(C)=O)ccc2[nH]nnc12 + C[Si](C)(C)[CH]c1nccs1 | 2.732 |
| C-C | CC(=O)c1ccc2[nH]nnc2c1C[CH][Si](C)(C)C + [c]1nccs1 | 4.580 |
| C-Si | CC(=O)c1ccc2[nH]nnc2c1C[CH]c1nccs1 + C[Si](C)C | 3.441 |
| C-Si | CC(=O)c1ccc2[nH]nnc2c1CC(c1nccs1)[Si](C)C + methyl radical ([CH3]) | 4.031 |
| C-H | [CH2]C(=O)c1ccc2[nH]nnc2c1CC(c1nccs1)[Si](C)(C)C + hydrogen atom ([H]) | 4.159 |
| C-H | CC(=O)c1[c]cc2[nH]nnc2c1CC(c1nccs1)[Si](C)(C)C + hydrogen atom ([H]) | 4.848 |
| C-H | CC(=O)c1c[c]c2[nH]nnc2c1CC(c1nccs1)[Si](C)(C)C + hydrogen atom ([H]) | 4.946 |
| N-H | CC(=O)c1ccc2c(c1CC(c1nccs1)[Si](C)(C)C)N=N[N]2 + hydrogen atom ([H]) | 4.474 |
| C-H | CC(=O)c1ccc2[nH]nnc2c1[CH]C(c1nccs1)[Si](C)(C)C + hydrogen atom ([H]) | 3.705 |
| C-H | CC(=O)c1ccc2[nH]nnc2c1C[C](c1nccs1)[Si](C)(C)C + hydrogen atom ([H]) | 3.718 |
| C-H | CC(=O)c1ccc2[nH]nnc2c1CC(c1n[c]cs1)[Si](C)(C)C + hydrogen atom ([H]) | 4.938 |
| C-H | CC(=O)c1ccc2[nH]nnc2c1CC(c1nc[c]s1)[Si](C)(C)C + hydrogen atom ([H]) | 5.144 |
| C-H | [CH2][Si](C)(C)C(Cc1c(C(C)=O)ccc2[nH]nnc12)c1nccs1 + hydrogen atom ([H]) | 4.386 |